Bond strengths of CN1CCN(CO)CC1 (computed, isolated molecules, 298.15 K, from a machine-learned potential, ±0.5 kcal/mol)

| bond | radicals formed | bond dissociation enthalpy (kcal/mol) |
| --- | --- | --- |
| C-N | [CH3] (methyl radical) + OCN1CC[N]CC1 | 81.1 |
| C-N | CN1CC[N]CC1 + [CH2]O | 82.7 |
| C-O | [CH2]N1CCN(C)CC1 + [OH] (hydroxyl radical) | 90.6 |
| C-H | [CH2]N1CCN(CO)CC1 + [H] (hydrogen atom) | 93.0 |
| C-H | CN1[CH]CN(CO)CC1 + [H] (hydrogen atom) | 93.1 |
| C-H | CN1C[CH]N(CO)CC1 + [H] (hydrogen atom) | 92.7 |
| C-H | CN1CCN([CH]O)CC1 + [H] (hydrogen atom) | 94.1 |
| O-H | CN1CCN(C[O])CC1 + [H] (hydrogen atom) | 105.1 |